Conformers of O=C(O)CN1C(=O)CC(=O)NC1=O (calculated, isolated molecules, atoms numbered as in the SMILES, hydrogens last, machine-learned potential, ±0.4 kJ/mol):

| conformer | shape | relative energy (kJ/mol) |
| --- | --- | --- |
| 1 | O1-C2-O3-H14 0°; O1-C2-C4-N5 1°; C2-C4-N5-C6 83° | 0.0 |
| 2 | O1-C2-O3-H14 0°; O1-C2-C4-N5 179°; C2-C4-N5-C6 -85° | 6.5 |
| 3 | O1-C2-O3-H14 176°; O1-C2-C4-N5 120°; C2-C4-N5-C6 81°; hydrogen bond O3-H···O7 1.82 Å | 20.8 |
| 4 | O1-C2-O3-H14 -180°; O1-C2-C4-N5 1°; C2-C4-N5-C6 83° | 22.4 |